Bond lengths and angles, computed (isolated molecules, atoms numbered as in the SMILES, hydrogens last)

C=C/C=C(/C=C)C(=O)CC

bond,length (Å)
C1=C2,1.340
C2-C3,1.449
C3=C4,1.349
C4-C5,1.455
C5=C6,1.340
C4-C7,1.506
C7=O8,1.211
C7-C9,1.510
C9-C10,1.517

angle,value (degrees)
C1-C2-C3,122.9
C2-C3-C4,124.9
C3-C4-C5,121.8
C3-C4-C7,120.6
C5-C4-C7,117.7
C4-C5-C6,124.7
C4-C7-O8,121.6
C4-C7-C9,115.8
O8-C7-C9,122.7
C7-C9-C10,113.3

CO[C@@H]1c2cc(C#N)ccc2[C@@H]([N+](=O)[O-])O[C@@H]1Cl

bond,length (Å)
C1-O2,1.417
O2-C3,1.396
C3-C4,1.500
C4:C5,1.386
C5:C6,1.395
C6-C7,1.436
C7#N8,1.158
C6:C9,1.397
C9:C10,1.386
C10:C11,1.391
C11-C12,1.497
C12-N13,1.543
N13=O14,1.215
N13-O15,1.218
C12-O16,1.385
O16-C17,1.396
C17-Cl18,1.792
C17-C3,1.532
C11:C4,1.392

angle,value (degrees)
C1-O2-C3,113.5
O2-C3-C4,109.3
O2-C3-C17,113.6
C4-C3-C17,107.7
C3-C4-C5,122.7
C3-C4-C11,117.4
C5-C4-C11,119.8
C4-C5-C6,119.2
C5-C6-C7,119.5
C5-C6-C9,121.0
C7-C6-C9,119.5
C6-C7-N8,179.9
C6-C9-C10,119.5
C9-C10-C11,119.6